Bond strengths (calculated, gas phase, 298.15 K, some bonds left out, machine-learned potential, ±3 kJ/mol)

O=C(Nc1ccccn1)c1ccc2ncccc2c1

bond: radicals formed, bond dissociation enthalpy (kJ/mol)
C-N: O=[C]c1ccc2ncccc2c1 + [NH]c1ccccn1, 365.0
C-C: O=[C]Nc1ccccn1 + [c]1ccc2ncccc2c1, 425.4
N-H: O=C([N]c1ccccn1)c1ccc2ncccc2c1 + [H], 430.2
C-H: O=C(Nc1ccccn1)c1ccc2n[c]ccc2c1 + [H], 444.8
C-H: O=C(Nc1ccc[c]n1)c1ccc2ncccc2c1 + [H], 451.8
C-N: [NH]C(=O)c1ccc2ncccc2c1 + [c]1ccccn1, 458.3
C-H: O=C(Nc1ccccn1)c1[c]cc2ncccc2c1 + [H], 462.8
C-H: O=C(Nc1ccccn1)c1[c]c2cccnc2cc1 + [H], 463.5
C-H: O=C(Nc1c[c]ccn1)c1ccc2ncccc2c1 + [H], 470.1
C-H: O=C(Nc1ccccn1)c1ccc2ncc[c]c2c1 + [H], 470.7
C-H: O=C(Nc1ccccn1)c1ccc2nc[c]cc2c1 + [H], 474.9
C-H: O=C(Nc1[c]cccn1)c1ccc2ncccc2c1 + [H], 477.7
C-H: O=C(Nc1cc[c]cn1)c1ccc2ncccc2c1 + [H], 478.5
C-H: O=C(Nc1ccccn1)c1c[c]c2ncccc2c1 + [H], 481.3

O=C(Nc1ccccn1)c1ccccc1

C-N: O=[C]c1ccccc1 + [NH]c1ccccn1, 365.4
C-C: O=[C]Nc1ccccn1 + [c]1ccccc1, 424.0
N-H: O=C([N]c1ccccn1)c1ccccc1 + [H], 432.2
C-H: O=C(Nc1ccc[c]n1)c1ccccc1 + [H], 451.8
C-N: [NH]C(=O)c1ccccc1 + [c]1ccccn1, 459.4
C-H: O=C(Nc1ccccn1)c1[c]cccc1 + [H], 463.1
C-H: O=C(Nc1c[c]ccn1)c1ccccc1 + [H], 470.1
C-H: O=C(Nc1ccccn1)c1c[c]ccc1 + [H], 472.2
C-H: O=C(Nc1ccccn1)c1cc[c]cc1 + [H], 472.4
C-H: O=C(Nc1[c]cccn1)c1ccccc1 + [H], 477.7
C-H: O=C(Nc1cc[c]cn1)c1ccccc1 + [H], 478.4

O=C(Nc1ccccn1)c1cnccn1

C-N: O=[C]c1cnccn1 + [NH]c1ccccn1, 393.8
C-C: O=[C]Nc1ccccn1 + [c]1cnccn1, 416.8
N-H: O=C([N]c1ccccn1)c1cnccn1 + [H], 444.0
C-H: O=C(Nc1ccc[c]n1)c1cnccn1 + [H], 451.9
C-H: O=C(Nc1ccccn1)c1cn[c]cn1 + [H], 452.0
C-H: O=C(Nc1ccccn1)c1cnc[c]n1 + [H], 453.7
C-H: O=C(Nc1ccccn1)c1[c]nccn1 + [H], 458.9
C-H: O=C(Nc1c[c]ccn1)c1cnccn1 + [H], 470.3
C-H: O=C(Nc1[c]cccn1)c1cnccn1 + [H], 478.3
C-H: O=C(Nc1cc[c]cn1)c1cnccn1 + [H], 478.3
C-N: [NH]C(=O)c1cnccn1 + [c]1ccccn1, 485.4

O=C(Nc1cccnc1)Nc1nnnc2cnc(C(F)F)cc12

C-N: O=[C]Nc1nnnc2cnc(C(F)F)cc12 + [NH]c1cccnc1, 374.1
C-N: O=[C]Nc1cccnc1 + [NH]c1nnnc2cnc(C(F)F)cc12, 383.2
C-H: O=C(Nc1cccnc1)Nc1nnnc2cnc([C](F)F)cc12 + [H], 388.1
N-H: O=C([N]c1cccnc1)Nc1nnnc2cnc(C(F)F)cc12 + [H], 416.1
C-C: O=C(Nc1cccnc1)Nc1nnnc2cn[c]cc12 + F[CH]F, 426.6
C-F: O=C(Nc1cccnc1)Nc1nnnc2cnc([CH]F)cc12 + [F], 438.3
C-H: O=C(Nc1[c]nccc1)Nc1nnnc2cnc(C(F)F)cc12 + [H], 446.7
N-H: O=C([N]c1nnnc2cnc(C(F)F)cc12)Nc1cccnc1 + [H], 446.7
C-H: O=C(Nc1cc[c]nc1)Nc1nnnc2cnc(C(F)F)cc12 + [H], 454.3
C-H: O=C(Nc1cccnc1)Nc1nnnc2[c]nc(C(F)F)cc12 + [H], 460.4
C-H: O=C(Nc1c[c]cnc1)Nc1nnnc2cnc(C(F)F)cc12 + [H], 473.3
C-H: O=C(Nc1[c]ccnc1)Nc1nnnc2cnc(C(F)F)cc12 + [H], 474.7
C-H: O=C(Nc1cccnc1)Nc1nnnc2cnc(C(F)F)[c]c12 + [H], 475.9
C-N: [NH]C(=O)Nc1nnnc2cnc(C(F)F)cc12 + [c]1cccnc1, 476.2

O=C(Nc1cccnn1)NC1CCCC(B(O)O)C1

C-N: O=[C]NC1CCCC(B(O)O)C1 + [NH]c1cccnn1, 381.1
C-H: O=C(N[C]1CCCC(B(O)O)C1)Nc1cccnn1 + [H], 387.6
C-H: O=C(Nc1cccnn1)NC1CCC[C](B(O)O)C1 + [H], 389.5
C-H: O=C(Nc1cccnn1)NC1CC[CH]C(B(O)O)C1 + [H], 410.2
C-N: [NH]C(=O)Nc1cccnn1 + OB(O)C1C[CH]CCC1, 413.4
C-H: O=C(Nc1cccnn1)NC1C[CH]CC(B(O)O)C1 + [H], 413.7
C-H: O=C(Nc1cccnn1)NC1[CH]C(B(O)O)CCC1 + [H], 416.2
C-H: O=C(Nc1cccnn1)NC1[CH]CCC(B(O)O)C1 + [H], 420.8
C-N: O=[C]Nc1cccnn1 + [NH]C1CCCC(B(O)O)C1, 429.1
C-B: O=C(Nc1cccnn1)NC1C[CH]CCC1 + O[B]O, 432.1
N-H: O=C([N]c1cccnn1)NC1CCCC(B(O)O)C1 + [H], 434.5
C-H: O=C(Nc1cc[c]nn1)NC1CCCC(B(O)O)C1 + [H], 460.5
C-N: [NH]C(=O)NC1CCCC(B(O)O)C1 + [c]1cccnn1, 460.9
N-H: O=C([N]C1CCCC(B(O)O)C1)Nc1cccnn1 + [H], 466.9
C-H: O=C(Nc1[c]ccnn1)NC1CCCC(B(O)O)C1 + [H], 468.0
C-H: O=C(Nc1c[c]cnn1)NC1CCCC(B(O)O)C1 + [H], 469.0
O-H: [O]B(O)C1CCCC(NC(=O)Nc2cccnn2)C1 + [H], 479.2
B-O: O=C(Nc1cccnn1)NC1CCCC([B]O)C1 + [OH], 628.4

O=C(Nc1cccnn1)c1ccccc1Cl

C-N: O=[C]c1ccccc1Cl + [NH]c1cccnn1, 368.2
C-Cl: O=C(Nc1cccnn1)c1[c]cccc1 + [Cl], 384.7
C-C: O=[C]Nc1cccnn1 + Clc1[c]cccc1, 422.0
N-H: O=C([N]c1cccnn1)c1ccccc1Cl + [H], 445.6
C-H: O=C(Nc1cc[c]nn1)c1ccccc1Cl + [H], 460.1
C-N: [NH]C(=O)c1ccccc1Cl + [c]1cccnn1, 467.2
C-H: O=C(Nc1c[c]cnn1)c1ccccc1Cl + [H], 468.2
C-H: O=C(Nc1[c]ccnn1)c1ccccc1Cl + [H], 471.1
C-H: O=C(Nc1cccnn1)c1cc[c]cc1Cl + [H], 473.7
C-H: O=C(Nc1cccnn1)c1[c]cccc1Cl + [H], 474.9
C-H: O=C(Nc1cccnn1)c1c[c]ccc1Cl + [H], 475.6
C-H: O=C(Nc1cccnn1)c1ccc[c]c1Cl + [H], 478.7